Geometry and vibrations (computed, gas phase, Å, at the energy minimum):

**C#Cc1ccc([C@H](C)[C@H]2CCCCC[C@H]3C[C@@H]32)c(F)c1[N+](=O)[O-], C19H22FNO2**

45
C#Cc1ccc([C@H](C)[C@H]2CCCCC[C@H]3C[C@@H]32)c(F)c1[N+](=O)[O-]
H 1.5033 0.0897 -0.9193
H 1.3666 -1.6830 -2.8596
C -0.0506 -3.2520 -2.3363
H 0.9090 -1.2021 1.7610
O -2.4556 1.7324 4.3119
C -0.4216 -0.7392 -0.5880
H -0.9385 -1.5514 -0.0873
C 1.6734 -2.0508 -0.7554
C 1.3076 -2.5268 -2.1689
C -1.2071 4.5776 2.4773
C -0.9238 -0.4449 -1.9694
H 1.3792 -2.8227 -0.0350
H 2.7597 -1.9734 -0.6935
H 3.4260 0.2065 0.7561
H 3.2844 -1.4304 1.3808
O -3.3941 2.3667 2.4535
C 1.3792 -0.4166 1.1652
H 2.2901 2.1458 0.7608
H -2.3015 0.4312 -0.4489
H -0.5530 -2.2022 -4.1440
H -2.5344 -1.8231 -1.8537
H -2.2634 6.5185 2.9867
N -2.4298 2.0698 3.1398
F -1.1048 -0.2057 2.5193
H -0.1775 -0.0302 -2.6382
H 3.0763 -0.0596 2.4658
C -0.4800 0.9324 2.2036
C 2.8792 -0.4244 1.4585
C 0.7515 0.8961 1.5652
C 0.7035 3.3316 1.5461
H -0.5037 -3.4246 -1.3575
H -0.8367 1.4479 -0.8204
C 1.3287 2.1282 1.2546
C -1.7647 5.6116 2.7495
C 1.0581 -0.7137 -0.3167
C -1.0743 -2.5740 -3.2568
C -1.1187 2.1231 2.4939
C -1.8568 -1.4260 -2.6151
H 2.0945 -3.2145 -2.4824
H -1.7834 -3.3238 -3.6130
C -0.5477 3.3517 2.1672
C -1.2921 0.4671 -0.8357
H 1.1736 4.2703 1.2946
H -2.4789 -0.9400 -3.3702
H 0.1484 -4.2432 -2.7463

Frequencies (harmonic, cm-1): 24, 27, 34, 38, 82, 94, 111, 112, 141, 160, 175, 199, 206, 219, 242, 248, 256, 278, 288, 310, 328, 354, 371, 390, 401, 425, 443, 455, 468, 501, 516, 538, 563, 598, 621, 641, 669, 676, 704, 739, 747, 784, 793, 801, 817, 838, 846, 868, 894, 906, 919, 935, 947, 975, 988, 1011, 1016, 1026, 1035, 1056, 1070, 1074, 1097, 1110, 1119, 1131, 1134, 1158, 1181, 1192, 1201, 1218, 1230, 1238, 1258, 1270, 1280, 1290, 1292, 1301, 1315, 1332, 1350, 1361, 1369, 1378, 1381, 1385, 1393, 1403, 1405, 1415, 1456, 1473, 1488, 1489, 1496, 1500, 1504, 1506, 1514, 1518, 1530, 1599, 1613, 1666, 2174, 2982, 3007, 3017, 3020, 3030, 3035, 3038, 3054, 3062, 3066, 3071, 3074, 3081, 3110, 3125, 3129, 3133, 3133, 3196, 3216, 3216, 3461
Zero-point energy: 234.4 kcal/mol
Entropy at 298.15 K (vibrations below 60 cm^-1 counted as 60): 630.8 J/(mol K)
Rotational constants (GHz): 0.477, 0.158, 0.143

**C#Cc1ccc([C@H](C)c2cccc(F)c2)cc1COC, C18H17FO**

37
C#Cc1ccc([C@H](C)c2cccc(F)c2)cc1COC
C 4.4702 -1.7983 -2.1390
H -2.6906 -1.0016 -0.7293
H -0.9118 -2.7190 -0.5345
H 3.3103 3.4504 -2.6941
H -0.5145 0.6108 1.8998
H 5.4638 -2.0348 -2.4283
C 2.9220 3.5033 -1.6727
C 3.3372 -1.5430 -1.8073
C -2.5441 -1.0854 4.0273
O 1.9983 2.4685 -1.4261
C -1.3366 -0.0190 2.2120
H -4.1985 -2.3065 3.4362
H -2.3953 1.3397 -1.5669
F -0.6903 0.2910 4.4428
C -2.0393 -0.3053 -0.1952
H -3.9029 -1.8759 1.0222
H 0.0148 1.4546 -0.8584
H 1.3963 -3.2666 -1.2274
C -1.5285 -0.2718 3.5553
C 2.5953 1.2069 -1.5958
C -3.2306 -1.4210 1.7373
H -2.6479 -1.2567 5.0880
C 0.2963 0.4152 -0.9255
C -0.2109 -1.9243 -0.7562
C 1.6024 0.1189 -1.3038
C -3.3990 -1.6629 3.0980
H 3.7634 3.4530 -0.9753
H 2.9722 1.0981 -2.6209
C -0.6217 -0.5943 -0.6464
C -2.2022 -0.5989 1.2832
C 1.0817 -2.2367 -1.1383
H -1.9478 1.8505 0.0649
C -2.5107 1.1138 -0.5073
H 2.3984 4.4444 -1.5362
C 2.0007 -1.2192 -1.4143
H -3.5606 1.2203 -0.2391
H 3.4606 1.1016 -0.9287

Frequencies (harmonic, cm-1): 7, 19, 36, 64, 80, 94, 99, 121, 144, 194, 214, 232, 236, 241, 257, 287, 299, 338, 374, 396, 427, 430, 464, 476, 516, 525, 555, 576, 614, 619, 622, 640, 661, 699, 714, 751, 758, 785, 799, 848, 893, 906, 918, 921, 949, 976, 987, 1012, 1018, 1028, 1042, 1076, 1085, 1108, 1122, 1167, 1170, 1178, 1187, 1189, 1227, 1235, 1247, 1259, 1273, 1293, 1297, 1317, 1339, 1350, 1360, 1411, 1420, 1454, 1481, 1482, 1500, 1501, 1504, 1509, 1520, 1526, 1531, 1610, 1640, 1656, 1661, 2160, 2975, 2997, 3004, 3037, 3040, 3054, 3119, 3123, 3144, 3173, 3178, 3194, 3198, 3202, 3219, 3224, 3461
Zero-point energy: 187.6 kcal/mol
Entropy at 298.15 K (vibrations below 60 cm^-1 counted as 60): 587.0 J/(mol K)
Rotational constants (GHz): 0.514, 0.182, 0.170

**C#Cc1ccc(C(F)F)c(CNc2nnsn2)c1CC, C13H12F2N4S**

32
C#Cc1ccc(C(F)F)c(CNc2nnsn2)c1CC
F 2.4615 2.1781 1.2921
C -0.0638 0.8459 0.5782
H -0.7430 -1.4980 -2.4135
C -0.3882 3.0214 -0.4533
H -0.0664 -0.7443 2.0212
H -0.1377 4.0720 -0.5124
H -2.3621 -1.3238 -0.5258
C -1.3337 2.4852 -1.3091
H -1.0779 -1.6531 0.6205
H -1.8385 3.1045 -2.0357
N 3.0236 -3.9526 0.8878
C -0.9941 0.2852 -0.3091
H 2.5560 -0.2501 0.7557
F 0.9111 2.8787 2.6609
H -4.1491 -0.2053 -3.6100
H 1.4765 3.8870 1.0482
C -1.6322 1.1240 -1.2448
C 0.6280 -0.0177 1.6112
N 3.0486 -2.6760 0.7166
C -2.6042 0.5946 -2.1534
H 0.9793 0.5893 2.4409
H -0.7371 -2.9691 -1.4379
H 0.5695 -1.7914 -1.2718
C 1.2764 2.8607 1.3494
N 1.7338 -0.7579 1.0323
S 1.5954 -4.3895 1.5976
C -1.2966 -1.1894 -0.3383
C 1.8812 -2.0911 1.1789
N 0.9708 -2.8931 1.7010
C -3.4265 0.1699 -2.9284
C 0.2413 2.2115 0.4839
C -0.5016 -1.9057 -1.4328

Frequencies (harmonic, cm-1): 22, 31, 50, 66, 75, 99, 116, 128, 132, 161, 170, 208, 220, 232, 268, 301, 315, 390, 396, 423, 454, 471, 479, 515, 528, 534, 560, 603, 620, 630, 636, 646, 662, 680, 717, 751, 772, 800, 809, 839, 848, 871, 898, 964, 974, 977, 1039, 1068, 1083, 1088, 1107, 1115, 1128, 1189, 1194, 1234, 1259, 1262, 1273, 1297, 1327, 1342, 1355, 1378, 1400, 1408, 1426, 1465, 1500, 1502, 1511, 1516, 1518, 1541, 1620, 1625, 1645, 2163, 3043, 3065, 3106, 3111, 3115, 3123, 3133, 3156, 3184, 3210, 3459, 3641
Zero-point energy: 148.6 kcal/mol
Entropy at 298.15 K (vibrations below 60 cm^-1 counted as 60): 585.5 J/(mol K)
Rotational constants (GHz): 0.413, 0.227, 0.158

**C#Cc1ccc(/C=C/c2ccc(S(N)(=O)=O)nc2N)cc1C, C16H15N3O2S**

37
C#Cc1ccc(/C=C/c2ccc(S(N)(=O)=O)nc2N)cc1C
C -3.9064 -1.4703 1.3357
C 0.3488 0.0900 -0.5833
H -1.9692 -0.6026 -1.9230
C -6.8381 -2.8756 -0.0982
C 1.8496 1.8404 0.3853
H 3.3025 3.2949 1.0970
C -4.6602 -1.7957 2.5905
C 3.1148 2.4139 0.5050
H -2.2114 -0.6648 2.3537
H 6.8147 2.1789 -2.0460
H -0.3365 0.3697 1.3728
N 2.6836 -0.9204 -1.8763
N 4.0049 0.7291 -0.9668
H -7.7949 -3.3299 -0.1721
C 4.1337 1.8122 -0.2045
C -1.9159 -0.5795 0.2339
C -2.4911 -0.8568 -1.0113
H -4.0905 -1.5037 3.4697
C 1.6588 0.7156 -0.4025
H -4.1892 -1.6517 -2.0474
H 6.3759 3.7912 -1.7585
S 5.7845 2.4572 -0.0907
C -0.5838 0.0074 0.3801
H -5.6208 -1.2816 2.6101
C 2.7978 0.1864 -1.0615
H 0.9998 2.2899 0.8807
H -4.8698 -2.8636 2.6499
C -3.7432 -1.4389 -1.0864
H 0.1480 -0.3317 -1.5624
C -4.4580 -1.7537 0.0756
N 6.1452 2.8165 -1.6443
O 5.7043 3.6928 0.6215
C -5.7491 -2.3586 -0.0246
O 6.6331 1.3958 0.3381
H 1.9987 -1.6029 -1.6023
C -2.6467 -0.8842 1.3861
H 3.5760 -1.3155 -2.1235

Frequencies (harmonic, cm-1): 19, 23, 32, 45, 72, 90, 110, 126, 132, 143, 153, 170, 198, 212, 234, 260, 292, 312, 337, 349, 379, 398, 412, 428, 441, 454, 466, 483, 488, 519, 542, 549, 579, 592, 599, 614, 616, 625, 661, 679, 685, 732, 741, 759, 786, 835, 842, 865, 877, 893, 910, 958, 964, 977, 980, 998, 1020, 1064, 1069, 1084, 1132, 1146, 1175, 1187, 1200, 1227, 1237, 1258, 1288, 1317, 1320, 1333, 1336, 1349, 1413, 1420, 1440, 1458, 1486, 1488, 1497, 1536, 1582, 1601, 1616, 1624, 1653, 1655, 1682, 2159, 3042, 3108, 3134, 3144, 3152, 3165, 3189, 3190, 3206, 3237, 3460, 3554, 3573, 3676, 3687
Zero-point energy: 177.6 kcal/mol
Entropy at 298.15 K (vibrations below 60 cm^-1 counted as 60): 628.7 J/(mol K)
Rotational constants (GHz): 1.044, 0.075, 0.072